## Bond lengths and angles (calculated, gas phase, atoms numbered as in the SMILES, hydrogens last)

### O=C(O[C@@]12NCC[C@@H]1[C@@H]2NO)n1nnnc1F

| bond | length (Å) |
| --- | --- |
| O1=C2 | 1.194 |
| C2-O3 | 1.320 |
| O3-C4 | 1.427 |
| C4-N5 | 1.415 |
| N5-C6 | 1.476 |
| C6-C7 | 1.539 |
| C7-C8 | 1.520 |
| C8-C9 | 1.522 |
| C9-N10 | 1.429 |
| N10-O11 | 1.438 |
| C2-N12 | 1.420 |
| N12:N13 | 1.367 |
| N13:N14 | 1.278 |
| N14:N15 | 1.375 |
| N15:C16 | 1.291 |
| C16-F17 | 1.293 |
| C8-C4 | 1.487 |
| C16:N12 | 1.354 |
| C9-C4 | 1.493 |

| angle | value (degrees) |
| --- | --- |
| O1-C2-O3 | 128.6 |
| O1-C2-N12 | 121.5 |
| O3-C2-N12 | 109.9 |
| C2-O3-C4 | 112.4 |
| O3-C4-N5 | 115.7 |
| O3-C4-C8 | 118.8 |
| O3-C4-C9 | 117.2 |
| N5-C4-C8 | 110.7 |
| N5-C4-C9 | 121.5 |
| C8-C4-C9 | 61.4 |
| C4-N5-C6 | 107.2 |
| N5-C6-C7 | 106.7 |
| C6-C7-C8 | 103.3 |
| C7-C8-C9 | 118.2 |

### O=C(O[C@@]12OCC[C@@H]1CCCS2)[C@@H]1CC[C@@H]2CCCC[C@@H]2C1

| bond | length (Å) |
| --- | --- |
| O1=C2 | 1.207 |
| C2-O3 | 1.344 |
| O3-C4 | 1.436 |
| C4-O5 | 1.399 |
| O5-C6 | 1.426 |
| C6-C7 | 1.515 |
| C7-C8 | 1.534 |
| C8-C9 | 1.525 |
| C9-C10 | 1.521 |
| C10-C11 | 1.535 |
| C11-S12 | 1.817 |
| C2-C13 | 1.506 |
| C13-C14 | 1.531 |
| C14-C15 | 1.525 |
| C15-C16 | 1.529 |
| C16-C17 | 1.529 |
| C17-C18 | 1.525 |
| C18-C19 | 1.525 |
| C19-C20 | 1.526 |
| C20-C21 | 1.530 |
| C21-C22 | 1.529 |
| C8-C4 | 1.549 |
| C22-C13 | 1.531 |
| S12-C4 | 1.817 |
| C21-C16 | 1.536 |

| angle | value (degrees) |
| --- | --- |
| O1-C2-O3 | 124.0 |
| O1-C2-C13 | 125.1 |
| O3-C2-C13 | 110.8 |
| C2-O3-C4 | 120.2 |
| O3-C4-O5 | 101.4 |
| O3-C4-C8 | 112.8 |
| O3-C4-S12 | 112.9 |
| O5-C4-C8 | 107.9 |
| O5-C4-S12 | 105.2 |
| C8-C4-S12 | 115.2 |
| C4-O5-C6 | 108.6 |
| O5-C6-C7 | 103.6 |
| C6-C7-C8 | 101.7 |
| C7-C8-C9 | 111.9 |

### O=C(O[C@@]12OCC[C@H]1CCCS2)[C@@H]1CC[C@@H]2CCCC[C@H]2C1

| bond | length (Å) |
| --- | --- |
| O1=C2 | 1.200 |
| C2-O3 | 1.358 |
| O3-C4 | 1.446 |
| C4-O5 | 1.382 |
| O5-C6 | 1.444 |
| C6-C7 | 1.532 |
| C7-C8 | 1.525 |
| C8-C9 | 1.520 |
| C9-C10 | 1.539 |
| C10-C11 | 1.524 |
| C11-S12 | 1.823 |
| C2-C13 | 1.517 |
| C13-C14 | 1.533 |
| C14-C15 | 1.524 |
| C15-C16 | 1.525 |
| C16-C17 | 1.525 |
| C17-C18 | 1.525 |
| C18-C19 | 1.525 |
| C19-C20 | 1.525 |
| C20-C21 | 1.525 |
| C21-C22 | 1.527 |
| C8-C4 | 1.521 |
| C22-C13 | 1.527 |
| S12-C4 | 1.811 |
| C21-C16 | 1.531 |

| angle | value (degrees) |
| --- | --- |
| O1-C2-O3 | 123.6 |
| O1-C2-C13 | 126.0 |
| O3-C2-C13 | 110.4 |
| C2-O3-C4 | 117.7 |
| O3-C4-O5 | 110.5 |
| O3-C4-C8 | 105.2 |
| O3-C4-S12 | 111.2 |
| O5-C4-C8 | 105.6 |
| O5-C4-S12 | 111.6 |
| C8-C4-S12 | 112.3 |
| C4-O5-C6 | 108.6 |
| O5-C6-C7 | 106.8 |
| C6-C7-C8 | 102.1 |
| C7-C8-C9 | 118.2 |

### O=C(O[C@@]12OCC[C@H]1CCCS2)[C@H]1CC[C@@H]2CCCC[C@H]2C1

| bond | length (Å) |
| --- | --- |
| O1=C2 | 1.198 |
| C2-O3 | 1.363 |
| O3-C4 | 1.444 |
| C4-O5 | 1.380 |
| O5-C6 | 1.448 |
| C6-C7 | 1.533 |
| C7-C8 | 1.523 |
| C8-C9 | 1.514 |
| C9-C10 | 1.530 |
| C10-C11 | 1.524 |
| C11-S12 | 1.819 |
| C2-C13 | 1.511 |
| C13-C14 | 1.523 |
| C14-C15 | 1.523 |
| C15-C16 | 1.524 |
| C16-C17 | 1.525 |
| C17-C18 | 1.524 |
| C18-C19 | 1.525 |
| C19-C20 | 1.525 |
| C20-C21 | 1.525 |
| C21-C22 | 1.525 |
| C8-C4 | 1.524 |
| C22-C13 | 1.533 |
| S12-C4 | 1.805 |
| C21-C16 | 1.530 |

| angle | value (degrees) |
| --- | --- |
| O1-C2-O3 | 124.6 |
| O1-C2-C13 | 125.7 |
| O3-C2-C13 | 109.7 |
| C2-O3-C4 | 119.0 |
| O3-C4-O5 | 111.0 |
| O3-C4-C8 | 105.5 |
| O3-C4-S12 | 111.6 |
| O5-C4-C8 | 105.3 |
| O5-C4-S12 | 111.4 |
| C8-C4-S12 | 111.8 |
| C4-O5-C6 | 108.3 |
| O5-C6-C7 | 106.9 |
| C6-C7-C8 | 101.2 |
| C7-C8-C9 | 120.1 |